Calculated conformers (isolated molecules, atoms numbered as in the SMILES, hydrogens last, machine-learned potential, ±0.1 kcal/mol):

C=C[C@H](O)N/C=C\Br:

{"conformer": "1", "shape": "C1-C2-C3-O4 -1°; C2-C3-O4-H13 -178°; C2-C3-N5-C6 -164°; C3-N5-C6-C7 -151°", "relative_energy_kcal_per_mol": 0.00}
{"conformer": "2", "shape": "C1-C2-C3-O4 143°; C2-C3-O4-H13 179°; C2-C3-N5-C6 -164°; C3-N5-C6-C7 -152°", "relative_energy_kcal_per_mol": 0.16}
{"conformer": "3", "shape": "C1-C2-C3-O4 1°; C2-C3-O4-H13 -167°; C2-C3-N5-C6 -93°; C3-N5-C6-C7 153°", "relative_energy_kcal_per_mol": 0.73}
{"conformer": "4", "shape": "C1-C2-C3-O4 9°; C2-C3-O4-H13 63°; C2-C3-N5-C6 -169°; C3-N5-C6-C7 -155°", "relative_energy_kcal_per_mol": 0.77}
{"conformer": "5", "shape": "C1-C2-C3-O4 -129°; C2-C3-O4-H13 -171°; C2-C3-N5-C6 -81°; C3-N5-C6-C7 150°", "relative_energy_kcal_per_mol": 0.84}

C=C[C@H](O)N/C=C\C(=O)O:

{"conformer": "1", "shape": "C1-C2-C3-O4 -8°; C2-C3-O4-H15 -63°; C2-C3-N5-C6 -164°; C3-N5-C6-C7 -168°; C6-C7-C8-O9 -1°; hydrogen bond N5-H···O9 1.97 Å", "relative_energy_kcal_per_mol": 0.00}
{"conformer": "2", "shape": "C1-C2-C3-O4 140°; C2-C3-O4-H15 -178°; C2-C3-N5-C6 -131°; C3-N5-C6-C7 -177°; C6-C7-C8-O9 -1°; hydrogen bond N5-H···O9 1.98 Å", "relative_energy_kcal_per_mol": 0.57}
{"conformer": "3", "shape": "C1-C2-C3-O4 137°; C2-C3-O4-H15 -177°; C2-C3-N5-C6 -115°; C3-N5-C6-C7 172°; C6-C7-C8-O9 1°; hydrogen bond N5-H···O9 1.97 Å", "relative_energy_kcal_per_mol": 0.58}
{"conformer": "4", "shape": "C1-C2-C3-O4 -114°; C2-C3-O4-H15 -64°; C2-C3-N5-C6 -177°; C3-N5-C6-C7 174°; C6-C7-C8-O9 -1°; hydrogen bond N5-H···O9 1.97 Å", "relative_energy_kcal_per_mol": 1.27}
{"conformer": "5", "shape": "C1-C2-C3-O4 -113°; C2-C3-O4-H15 50°; C2-C3-N5-C6 -159°; C3-N5-C6-C7 -168°; C6-C7-C8-O9 -1°; hydrogen bond N5-H···O9 1.97 Å", "relative_energy_kcal_per_mol": 1.46}

C=C[C@H](O)N/C=C\C(=O)OC:

{"conformer": "1", "shape": "C1-C2-C3-O4 -7°; C2-C3-O4-H16 -63°; C2-C3-N5-C6 -165°; C3-N5-C6-C7 -167°; C6-C7-C8-O9 -1°; hydrogen bond N5-H···O9 1.97 Å", "relative_energy_kcal_per_mol": 0.00}
{"conformer": "2", "shape": "C1-C2-C3-O4 113°; C2-C3-O4-H16 -57°; C2-C3-N5-C6 176°; C3-N5-C6-C7 168°; C6-C7-C8-O9 0°; hydrogen bond N5-H···O9 1.95 Å", "relative_energy_kcal_per_mol": 1.22}
{"conformer": "3", "shape": "C1-C2-C3-O4 -125°; C2-C3-O4-H16 -170°; C2-C3-N5-C6 -102°; C3-N5-C6-C7 166°; C6-C7-C8-O9 0°; hydrogen bond N5-H···O9 1.97 Å", "relative_energy_kcal_per_mol": 1.27}
{"conformer": "4", "shape": "C1-C2-C3-O4 10°; C2-C3-O4-H16 61°; C2-C3-N5-C6 -162°; C3-N5-C6-C7 -166°; C6-C7-C8-O9 -1°; hydrogen bond N5-H···O9 1.99 Å", "relative_energy_kcal_per_mol": 1.49}
{"conformer": "5", "shape": "C1-C2-C3-O4 -114°; C2-C3-O4-H16 -66°; C2-C3-N5-C6 -40°; C3-N5-C6-C7 -164°; C6-C7-C8-O9 -1°; hydrogen bond N5-H···O9 1.97 Å", "relative_energy_kcal_per_mol": 2.24}

C=C[C@H](O)N/C=C/C1CC1:

{"conformer": "1", "shape": "C1-C2-C3-O4 1°; C2-C3-O4-H15 -174°; C2-C3-N5-C6 -171°; C3-N5-C6-C7 -137°; C6-C7-C8-C9 24°", "relative_energy_kcal_per_mol": 0.00}
{"conformer": "2", "shape": "C1-C2-C3-O4 145°; C2-C3-O4-H15 -178°; C2-C3-N5-C6 -171°; C3-N5-C6-C7 -138°; C6-C7-C8-C9 24°", "relative_energy_kcal_per_mol": 0.25}
{"conformer": "3", "shape": "C1-C2-C3-O4 -118°; C2-C3-O4-H15 -83°; C2-C3-N5-C6 -160°; C3-N5-C6-C7 -20°; C6-C7-C8-C9 143°", "relative_energy_kcal_per_mol": 0.50}
{"conformer": "4", "shape": "C1-C2-C3-O4 147°; C2-C3-O4-H15 -175°; C2-C3-N5-C6 -176°; C3-N5-C6-C7 16°; C6-C7-C8-C9 -30°", "relative_energy_kcal_per_mol": 1.63}